## Isomers of C15H25N3OS2, computed (gas phase, 298.15 K, from a machine-learned potential, ±0.3 kcal/mol)

{"isomer": "C[C@H]([C@@H]1CCCS1)[C@]1(C)CC[C@H](O)N[C@H]2SCN[C@]21C#N", "delta_h_relative_to_the_lowest_isomer_listed_kcal_per_mol": 0.0}
{"isomer": "C[C@H]([C@H]1CCCS1)[C@]1(C)CC[C@H](O)N[C@@H]2SCN[C@]21C#N", "delta_h_relative_to_the_lowest_isomer_listed_kcal_per_mol": 3.8}
{"isomer": "C[C@H]([C@H]1CCCS1)[C@@]1(C)CC[C@@H](O)N[C@H]2SCN[C@]21C#N", "delta_h_relative_to_the_lowest_isomer_listed_kcal_per_mol": 5.6}
{"isomer": "C[C@H]([C@@H]1CCCS1)[C@]1(C)CC[C@H](O)N[C@@H]2SCN[C@]21C#N", "delta_h_relative_to_the_lowest_isomer_listed_kcal_per_mol": 1.7}